Enthalpies of isomers, computed (gas phase, 298.15 K, machine-learned potential, ±0.6 kcal/mol)

C7H6N2S

isomer	relative enthalpy (kcal/mol)
CSc1cccc(C#N)n1	1.2
CSc1ccc(C#N)nc1	5.0
CSc1ccc(C#N)cn1	0.0
CSc1cnccc1C#N	6.0
CSc1cncc(C#N)c1	4.5
CSc1cc(C#N)ccn1	1.4
CSc1ccncc1C#N	4.8
CSc1ccnc(C#N)c1	3.7

C15H23NO

isomer	relative enthalpy (kcal/mol)
CC[C@H](CC(C)C)C(=O)NCc1ccccc1	3.1
CC(C)CNC(=O)c1cccc(C(C)(C)C)c1	0.0
CCOc1cnccc1C[C@H]1CCC[C@@H](C)C1	19.2
Cc1ccc(CN(C)C(=O)CC(C)(C)C)cc1	7.8
CO/C(CC(C)(C)C)=N/CCc1ccccc1	25.4